Computed enthalpies of isomers (gas phase, 298.15 K):

C15H18O2S (±0.8 kcal/mol)

| isomer | ΔH relative to the lowest isomer listed (kcal/mol) |
| --- | --- |
| CC(C)(C)c1ccc2cccc(S(C)(=O)=O)c2c1 | 0.0 |
| O=C(OCS[C@@]12CCCC[C@@H]1C2)c1ccccc1 | 14.2 |
| CC(=O)[C@@H]1CC[C@H]2SCC[C@]21Oc1ccccc1 | 7.8 |
| COC(Cc1ccccc1)(Cc1cccs1)OC | 23.3 |
| CC(C)(C)c1cccc2ccc(S(C)(=O)=O)cc12 | 4.0 |

C10H14O3 (±0.2 kcal/mol)

| isomer | ΔH relative to the lowest isomer listed (kcal/mol) |
| --- | --- |
| C=CC(C=C)OC/C=C\CC(=O)O | 0.4 |
| C=CC(C=C)OC/C=C/CC(=O)O | 0.0 |

C14H17NO (±0.3 kcal/mol)

| isomer | ΔH relative to the lowest isomer listed (kcal/mol) |
| --- | --- |
| CC(=O)C[C@@H]1CCC=C[C@@H]1c1ccncc1 | 0.0 |
| CC(=O)C[C@@H]1CCC=C[C@H]1c1ccncc1 | 0.1 |

C5H8OSi (±0.17 kcal/mol)

| isomer | ΔH relative to the lowest isomer listed (kcal/mol) |
| --- | --- |
| CC#C[C@@H]1O[C@@H]1[SiH3] | 0.2 |
| CC#C[C@@H]1O[C@H]1[SiH3] | 0.0 |